**Conformers, calculated (isolated molecules, atoms numbered as in the SMILES, hydrogens last, from a machine-learned potential, ±0.4 kJ/mol)**

**CC(=O)O/C=C/OCC(C)(C)C**

conformer: shape | energy above the lowest (kJ/mol)
1: C1-C2-O4-C5 180°; C2-O4-C5-C6 -179°; C5-C6-O7-C8 0°; C6-O7-C8-C9 180°; O7-C8-C9-C10 -61° | 0.0
2: C1-C2-O4-C5 -180°; C2-O4-C5-C6 -173°; C5-C6-O7-C8 -143°; C6-O7-C8-C9 -174°; O7-C8-C9-C10 61° | 8.8
3: C1-C2-O4-C5 -178°; C2-O4-C5-C6 -170°; C5-C6-O7-C8 -143°; C6-O7-C8-C9 -172°; O7-C8-C9-C10 -60° | 8.9
4: C1-C2-O4-C5 179°; C2-O4-C5-C6 173°; C5-C6-O7-C8 -152°; C6-O7-C8-C9 -175°; O7-C8-C9-C10 59° | 9.1
5: C1-C2-O4-C5 180°; C2-O4-C5-C6 -178°; C5-C6-O7-C8 5°; C6-O7-C8-C9 -105°; O7-C8-C9-C10 63° | 11.9

**C#CCOC(=N)CCC#N**

1: C2-C3-O4-C5 179°; C3-O4-C5-N6 1°; O4-C5-C7-C8 56°; C5-C7-C8-C9 63° | 0.0
2: C2-C3-O4-C5 -180°; C3-O4-C5-N6 0°; O4-C5-C7-C8 57°; C5-C7-C8-C9 180° | 0.1
3: C2-C3-O4-C5 179°; C3-O4-C5-N6 -1°; O4-C5-C7-C8 -60°; C5-C7-C8-C9 -63° | 0.1
4: C2-C3-O4-C5 -79°; C3-O4-C5-N6 -7°; O4-C5-C7-C8 -68°; C5-C7-C8-C9 -66° | 2.5
5: C2-C3-O4-C5 -79°; C3-O4-C5-N6 -4°; O4-C5-C7-C8 56°; C5-C7-C8-C9 179° | 2.7